## Bond dissociation enthalpies, calculated (gas phase, 298.15 K, machine-learned potential, ±0.5 kcal/mol)

### CCN(C)C(=O)CCl

bond: radicals formed; bond dissociation enthalpy (kcal/mol)
- C-H: [CH2]CN(C)C(=O)CCl + [H]; 102.3
- C-H: CCN(C)C(=O)[CH]Cl + [H]; 93.8
- C-H: C[CH]N(C)C(=O)CCl + [H]; 93.3
- C-H: [CH2]N(CC)C(=O)CCl + [H]; 92.5
- C-N: CC[N]C + O=[C]CCl; 90.4
- C-N: [CH2]C + C[N]C(=O)CCl; 89.6
- C-N: CC[N]C(=O)CCl + [CH3]; 88.7
- C-C: [CH3] + [CH2]N(C)C(=O)CCl; 82.7
- C-C: CCN(C)[C]=O + [CH2]Cl; 81.2
- C-Cl: [CH2]C(=O)N(C)CC + [Cl]; 78.7

### C=CC(C)(CO)c1nncnc1NO

- C-H: [CH]=CC(C)(CO)c1nncnc1NO + [H]; 111.1
- C-H: C=CC(C)(CO)c1nn[c]nc1NO + [H]; 110.3
- C-H: C=[C]C(C)(CO)c1nncnc1NO + [H]; 108.2
- O-H: C=CC(C)(C[O])c1nncnc1NO + [H]; 107.9
- C-H: [CH2]C(C=C)(CO)c1nncnc1NO + [H]; 102.2
- C-O: [CH2]C(C)(C=C)c1nncnc1NO + [OH]; 98.4
- C-H: C=CC(C)([CH]O)c1nncnc1NO + [H]; 96.0
- C-C: [CH]=C + C[C](CO)c1nncnc1NO; 88.8
- C-C: C=C[C](C)CO + ONc1[c]nncn1; 87.2
- C-N: C=CC(C)(CO)c1[c]ncnn1 + [NH]O; 85.7
- N-H: C=CC(C)(CO)c1nncnc1[N]O + [H]; 81.9
- O-H: C=CC(C)(CO)c1nncnc1N[O] + [H]; 81.0
- C-C: C=C[C](CO)c1nncnc1NO + [CH3]; 74.2
- C-C: C=C[C](C)c1nncnc1NO + [CH2]O; 71.2
- N-O: C=CC(C)(CO)c1nncnc1[NH] + [OH]; 62.9

### CP(C)CC(=O)CC(O)C=O

- O-H: CP(C)CC(=O)CC([O])C=O + [H]; 107.9
- C-H: [CH2]P(C)CC(=O)CC(O)C=O + [H]; 98.7
- C-H: CP(C)CC(=O)[CH]C(O)C=O + [H]; 93.2
- C-H: CP(C)CC(=O)CC(O)[C]=O + [H]; 90.7
- C-H: CP(C)[CH]C(=O)CC(O)C=O + [H]; 87.8
- C-O: CP(C)CC(=O)C[CH]C=O + [OH]; 87.8
- C-C: CP(C)C[C]=O + [CH2]C(O)C=O; 85.0
- C-C: [CH2]P(C)C + O=[C]CC(O)C=O; 82.0
- C-C: CP(C)CC(=O)C[CH]O + [CH]=O; 79.2
- C-H: CP(C)CC(=O)C[C](O)C=O + [H]; 78.7
- C-P: [CH3] + C[P]CC(=O)CC(O)C=O; 74.7
- C-P: C[P]C + [CH2]C(=O)CC(O)C=O; 68.8
- C-C: [CH2]C(=O)CP(C)C + O=C[CH]O; 65.9

### CC(C)N1CCN(F)CC1

- C-H: [CH2]C(C)N1CCN(F)CC1 + [H]; 101.3
- C-H: CC(C)N1C[CH]N(F)CC1 + [H]; 97.5
- C-H: C[C](C)N1CCN(F)CC1 + [H]; 92.2
- C-H: CC(C)N1[CH]CN(F)CC1 + [H]; 91.9
- C-C: [CH3] + C[CH]N1CCN(F)CC1; 81.4
- C-N: C[CH]C + FN1CC[N]CC1; 78.8
- F-N: CC(C)N1CC[N]CC1 + [F]; 72.2

### CC(=O)NC1CCCC(N(C)C)C1

- N-H: CC(=O)[N]C1CCCC(N(C)C)C1 + [H]; 107.1
- C-H: CC(=O)NC1[CH]C(N(C)C)CCC1 + [H]; 99.3
- C-H: CC(=O)NC1CC[CH]C(N(C)C)C1 + [H]; 99.2
- C-H: CC(=O)NC1C[CH]CC(N(C)C)C1 + [H]; 98.9
- C-H: [CH2]C(=O)NC1CCCC(N(C)C)C1 + [H]; 98.6
- C-H: CC(=O)NC1[CH]CCC(N(C)C)C1 + [H]; 98.3
- C-N: C[C]=O + CN(C)C1CCCC([NH])C1; 96.9
- C-N: CC([NH])=O + CN(C)C1C[CH]CCC1; 96.6
- C-H: CC(=O)N[C]1CCCC(N(C)C)C1 + [H]; 95.1
- C-H: CC(=O)NC1CCC[C](N(C)C)C1 + [H]; 91.9
- C-H: [CH2]N(C)C1CCCC(NC(C)=O)C1 + [H]; 91.7
- C-C: [CH3] + CN(C)C1CCCC(N[C]=O)C1; 88.1
- C-N: CC(=O)NC1C[CH]CCC1 + C[N]C; 77.6
- C-N: C[N]C1CCCC(NC(C)=O)C1 + [CH3]; 76.3

### O=[N+]([O-])c1nccnn1

- C-H: O=[N+]([O-])c1nc[c]nn1 + [H]; 111.1
- C-H: O=[N+]([O-])c1n[c]cnn1 + [H]; 107.8
- C-N: O=[N+][O-] + [c]1nccnn1; 62.3